Calculated geometry (isolated molecules, Å, at the energy minimum)

44
C13H20F2N4O5
C -0.0055 1.3544 -0.9973
C -2.2292 -1.5042 -0.3706
H 3.2406 -2.6191 -3.2601
H 0.0856 -1.1602 -1.2281
N 0.9231 -1.7441 0.6081
H 2.8267 -2.4917 0.9130
N -1.4726 2.4251 0.5989
C -3.8263 2.5220 0.2144
O -2.8541 3.4123 2.1460
H -4.8054 2.8190 0.5545
N -1.2072 -0.9943 0.4371
C 2.3420 -1.6572 0.3974
H -2.2150 -1.0571 -1.3603
H 3.3479 -0.5994 -4.3418
H 2.4084 0.2308 0.5897
H 4.3624 -2.6567 -1.0116
H 4.9038 -1.9913 -3.2320
F -3.4274 -1.2640 0.2182
H 4.3709 -0.8791 -1.0456
H -2.0198 4.1673 3.8064
H 0.6420 2.2286 -1.0317
C -1.6745 3.6521 2.9175
H -4.4367 1.6509 -1.6408
O 0.5954 0.4603 -0.0789
C 3.8535 -1.7691 -1.4047
C -3.6124 1.8829 -0.9800
H 0.7757 -2.4658 2.5778
C 3.8762 -1.8036 -2.9068
C -2.6826 2.7777 0.9843
N -2.3891 1.4979 -1.3968
H -0.9726 4.2688 2.3624
H -1.1912 2.7136 3.1775
H -1.5797 -1.0059 2.5242
C -1.0618 -1.5981 1.7738
H -0.0583 0.9061 -1.9917
O 2.5021 -1.7607 -0.9856
C 0.4487 -1.6168 1.9810
H 0.7968 -0.6946 2.4534
O 2.9414 -0.5070 0.9184
C 0.0966 -0.8794 -0.1740
C -1.3897 1.7810 -0.5758
F -2.1789 -2.8700 -0.5229
H -1.4635 -2.6107 1.7709
O 3.4139 -0.5510 -3.3878

Structure: COc1ccnc(CO[C@@H]2N(C(F)F)CCN2[C@H](O)OCCO)n1